# Conformers, calculated (gas phase, atoms numbered as in the SMILES, hydrogens last, ±0.1 kcal/mol)

## CCc1ccc(O)nc1

conformer: shape, relative energy (kcal/mol)
1: C1-C2-C3-C4 -76°; C5-C6-O7-H17 -180°, 0.00
2: C1-C2-C3-C4 -77°; C5-C6-O7-H17 0°, 5.00

## CCc1ccc(OC(C)=O)nc1

1: C1-C2-C3-C4 77°; C5-C6-O7-C8 -69°; C6-O7-C8-C9 -178°, 0.00
2: C1-C2-C3-C4 81°; C5-C6-O7-C8 105°; C6-O7-C8-C9 172°, 0.01
3: C1-C2-C3-C4 85°; C5-C6-O7-C8 72°; C6-O7-C8-C9 178°, 0.06
4: C1-C2-C3-C4 83°; C5-C6-O7-C8 135°; C6-O7-C8-C9 -19°, 2.56
5: C1-C2-C3-C4 -80°; C5-C6-O7-C8 137°; C6-O7-C8-C9 -22°, 2.56

## CCc1ccc(OC)nc1

1: C1-C2-C3-C4 -74°; C5-C6-O7-C8 180°, 0.00
2: C1-C2-C3-C4 179°; C5-C6-O7-C8 -180°, 0.81
3: C1-C2-C3-C4 -88°; C5-C6-O7-C8 -1°, 4.16

## CCc1ccc(S)nc1

1: C1-C2-C3-C4 -77°; C5-C6-S7-H17 -180°, 0.00
2: C1-C2-C3-C4 -86°; C5-C6-S7-H17 -180°, 0.04
3: C1-C2-C3-C4 -80°; C5-C6-S7-H17 1°, 0.96

## CN(C)c1ccc(C(F)(F)F)cn1

1: C1-N2-C4-C5 11°; C6-C7-C8-F9 80°, 0.00
2: C1-N2-C4-C5 -168°; C6-C7-C8-F9 -101°, 0.14

## CN(C)c1ccc(C(N)=O)cn1

1: C1-N2-C4-C5 -168°; C6-C7-C8-N9 -169°; C7-C8-N9-H21 23°, 0.00
2: C1-N2-C4-C5 -11°; C6-C7-C8-N9 -17°; C7-C8-N9-H21 -25°, 0.80